Conformers, calculated (gas phase, atoms numbered as in the SMILES, hydrogens last, ±0.1 kcal/mol)

CCCC(=S)CF:

conformer: shape | energy above the lowest (kcal/mol)
1: C1-C2-C3-C4 179°; C2-C3-C4-S5 106°; C3-C4-C6-F7 -21° | 0.00
2: C1-C2-C3-C4 -63°; C2-C3-C4-S5 113°; C3-C4-C6-F7 -28° | 0.15
3: C1-C2-C3-C4 -61°; C2-C3-C4-S5 -83°; C3-C4-C6-F7 6° | 1.02

CCCC(=S)Cc1ccccc1:

1: C1-C2-C3-C4 65°; C2-C3-C4-S5 43°; C3-C4-C6-C7 72°; C4-C6-C7-C8 72° | 0.00
2: C1-C2-C3-C4 180°; C2-C3-C4-S5 -75°; C3-C4-C6-C7 -61°; C4-C6-C7-C8 -74° | 0.04
3: C1-C2-C3-C4 178°; C2-C3-C4-S5 96°; C3-C4-C6-C7 -73°; C4-C6-C7-C8 -69° | 0.28
4: C1-C2-C3-C4 177°; C2-C3-C4-S5 -106°; C3-C4-C6-C7 64°; C4-C6-C7-C8 70° | 0.37
5: C1-C2-C3-C4 175°; C2-C3-C4-S5 -117°; C3-C4-C6-C7 58°; C4-C6-C7-C8 65° | 0.41

CCCC(=S)N(C)C:

1: C1-C2-C3-C4 177°; C2-C3-C4-S5 -94°; C3-C4-N6-C7 -4° | 0.00
2: C1-C2-C3-C4 -61°; C2-C3-C4-S5 105°; C3-C4-N6-C7 177° | 0.51
3: C1-C2-C3-C4 -179°; C2-C3-C4-S5 -6°; C3-C4-N6-C7 -176° | 0.68
4: C1-C2-C3-C4 -62°; C2-C3-C4-S5 -75°; C3-C4-N6-C7 -8° | 0.74